**Bonds broken and formed (computed, gas phase, 298.15 K, bond dissociation enthalpies in kJ/mol, ±2 kJ/mol)**

C#CCOCC=O + N → NC=O + C#CCOC; broken C-C in C#CCOCC=O 330, N-H in N 449; formed C-N in NC=O 416, C-H in C#CCOC 406; ΔH 779 - 822 = -43 kJ/mol

CC#CC(F)F + CCl → CCC#CC(F)F + Cl; broken C-H in CC#CC(F)F 386, C-Cl in CCl 350; formed C-C in CCC#CC(F)F 333, H-Cl in Cl 431; ΔH 736 - 764 = -28 kJ/mol

CC(C)(C=O)CC(N)=O + OO → CC(C)(CC(N)=O)C(=O)O + O; broken C-H in CC(C)(C=O)CC(N)=O 379, O-O in OO 210; formed C-O in CC(C)(CC(N)=O)C(=O)O 458, H-O in O 496; ΔH 589 - 954 = -365 kJ/mol

Cc1ccc(CP)cc1 + CCl → C + Cc1ccc(CPCl)cc1; broken H-P in Cc1ccc(CP)cc1 341, C-Cl in CCl 350; formed H-C in C 438, P-Cl in Cc1ccc(CPCl)cc1 347; ΔH 691 - 785 = -94 kJ/mol

O=C(O)C1CCSCC1 + Cl → O=C(O)C1CCSCC1Cl + [H][H]; broken C-H in O=C(O)C1CCSCC1 416, Cl-H in Cl 431; formed C-Cl in O=C(O)C1CCSCC1Cl 356, H-H in [H][H] 435; ΔH 847 - 791 = 56 kJ/mol